**Conformers, computed (gas phase, atoms numbered as in the SMILES, hydrogens last, ±0.1 kcal/mol)**

**NN[C@H]1COC[C@H]2CCN[C@@H]21**

| conformer | shape | energy above the lowest (kcal/mol) |
| --- | --- | --- |
| 1 | H12-N1-N2-C3 165°; N1-N2-C3-C4 -178°; N2 on C3 equatorial; C8 on C7 equatorial; N10 on C11 equatorial | 0.00 |
| 2 | H12-N1-N2-C3 -16°; N1-N2-C3-C4 170°; N2 on C3 equatorial; C8 on C7 equatorial; N10 on C11 equatorial | 0.16 |
| 3 | H12-N1-N2-C3 149°; N1-N2-C3-C4 -72°; N2 on C3 equatorial; C8 on C7 equatorial; N10 on C11 equatorial | 0.70 |
| 4 | H12-N1-N2-C3 -29°; N1-N2-C3-C4 -73°; N2 on C3 equatorial; C8 on C7 equatorial; N10 on C11 equatorial | 1.11 |
| 5 | H12-N1-N2-C3 68°; N1-N2-C3-C4 64°; N2 on C3 equatorial; C8 on C7 equatorial; N10 on C11 equatorial | 2.80 |

**NN[C@H]1COC[C@@H]2CCN[C@H]21**

| conformer | shape | energy above the lowest (kcal/mol) |
| --- | --- | --- |
| 1 | H12-N1-N2-C3 84°; N1-N2-C3-C4 76°; N2 on C3 axial; C8 on C7 equatorial; N10 on C11 equatorial | 0.00 |
| 2 | H12-N1-N2-C3 -86°; N1-N2-C3-C4 -179°; N2 on C3 axial; C8 on C7 equatorial; N10 on C11 equatorial; hydrogen bond N1-H···N10 2.16 Å | 0.03 |
| 3 | H12-N1-N2-C3 -99°; N1-N2-C3-C4 166°; N2 on C3 axial; C8 on C7 equatorial; N10 on C11 equatorial | 1.53 |
| 4 | H12-N1-N2-C3 -87°; N1-N2-C3-C4 61°; N2 on C3 axial; C8 on C7 equatorial; N10 on C11 equatorial | 1.96 |
| 5 | H12-N1-N2-C3 -99°; N1-N2-C3-C4 -40°; N2 on C3 axial; C8 on C7 equatorial; N10 on C11 equatorial; hydrogen bond N1-H···O5 2.18 Å | 2.60 |

**NN[C@H]1COC[C@@H]2CCN[C@@H]21**

| conformer | shape | energy above the lowest (kcal/mol) |
| --- | --- | --- |
| 1 | H12-N1-N2-C3 -91°; N1-N2-C3-C4 63°; N2 on C3 equatorial; C8 on C7 axial; N10 on C11 equatorial | 0.00 |
| 2 | H12-N1-N2-C3 88°; N1-N2-C3-C4 66°; N2 on C3 equatorial; C8 on C7 axial; N10 on C11 equatorial | 0.03 |
| 3 | H12-N1-N2-C3 73°; N1-N2-C3-C4 158°; N2 on C3 equatorial; C8 on C7 axial; N10 on C11 equatorial | 0.44 |
| 4 | H12-N1-N2-C3 143°; N1-N2-C3-C4 164°; N2 on C3 equatorial; C8 on C7 axial; N10 on C11 equatorial; hydrogen bond N1-H···N10 2.10 Å | 1.04 |
| 5 | H12-N1-N2-C3 -92°; N1-N2-C3-C4 -71°; N2 on C3 equatorial; C8 on C7 axial; N10 on C11 equatorial | 1.50 |

**N#CCOC(=O)CCN**

| conformer | shape | energy above the lowest (kcal/mol) |
| --- | --- | --- |
| 1 | C2-C3-O4-C5 -77°; C3-O4-C5-O6 -2°; O4-C5-C7-C8 176°; C5-C7-C8-N9 -65°; C7-C8-N9-H16 76° | 0.00 |
| 2 | C2-C3-O4-C5 178°; C3-O4-C5-O6 -1°; O4-C5-C7-C8 -179°; C5-C7-C8-N9 66°; C7-C8-N9-H16 -75° | 0.25 |
| 3 | C2-C3-O4-C5 78°; C3-O4-C5-O6 1°; O4-C5-C7-C8 179°; C5-C7-C8-N9 -67°; C7-C8-N9-H16 74° | 0.26 |
| 4 | C2-C3-O4-C5 -78°; C3-O4-C5-O6 -1°; O4-C5-C7-C8 -175°; C5-C7-C8-N9 64°; C7-C8-N9-H16 -62° | 0.77 |
| 5 | C2-C3-O4-C5 -180°; C3-O4-C5-O6 -1°; O4-C5-C7-C8 173°; C5-C7-C8-N9 -64°; C7-C8-N9-H16 61° | 1.03 |

**C=C(C)/C=C(\C)c1ccccc1**

| conformer | shape | energy above the lowest (kcal/mol) |
| --- | --- | --- |
| 1 | C1-C2-C4-C5 -43°; C4-C5-C7-C8 -146° | 0.00 |
| 2 | C1-C2-C4-C5 -178°; C4-C5-C7-C8 -144° | 0.71 |

**CSc1cc(Oc2nonc2F)cc2c1CCCC2**

| conformer | shape | energy above the lowest (kcal/mol) |
| --- | --- | --- |
| 1 | C1-S2-C3-C4 -1°; C4-C5-O6-C7 24°; C5-O6-C7-N8 4° | 0.00 |
| 2 | C1-S2-C3-C4 -2°; C4-C5-O6-C7 59°; C5-O6-C7-N8 2° | 0.14 |
| 3 | C1-S2-C3-C4 104°; C4-C5-O6-C7 -117°; C5-O6-C7-N8 2° | 2.49 |
| 4 | C1-S2-C3-C4 -107°; C4-C5-O6-C7 -127°; C5-O6-C7-N8 3° | 2.49 |
| 5 | C1-S2-C3-C4 93°; C4-C5-O6-C7 -149°; C5-O6-C7-N8 -130° | 3.48 |